Reaction thermochemistry (computed, isolated molecules, 298.15 K, ±3 kJ/mol)

| reaction | type | ΔH (kJ/mol) |
| --- | --- | --- |
| O=C(C=CCS)CCO + ClCl → O=C(C=CCS)CC(O)Cl + Cl | chlorination of a saturated carbon | -135 |
| O=C(C=CCS)CCO + C#N → N#CC(O)(C=CCS)CCO | addition of hydrogen cyanide to the carbonyl group | -30 |
| O=C(C=CCS)CCO + C → CC=CC(=O)CCO + CS | exchange of groups with methane | 11 |
| O=C(C=CCS)CCO + [H][H] → O=C(CCO)CCCS | hydrogenation of the C=C bond | -115 |